**Proton affinities of BCc1ccc(OC)cc1 (calculated, gas phase, 298.15 K, ±0.5 kcal/mol)**

ion formed: atom | proton affinity (kcal/mol)
- BCc1ccc([OH+]C)cc1: O | 188.8